Computed positions (pm), relaxed molecules. Atoms in the order of the SMILES, hydrogens last

NCC(CN)Cc1ccc([N+](=O)[O-])cc1:

30
NCC(CN)Cc1ccc([N+](=O)[O-])cc1
N 67.7 -56.3 368.4
C 116.7 -134.8 255.4
C 42.4 -97.7 127.5
C 71.6 -197.5 16.0
N 212.5 -193.7 -23.9
C 74.4 46.7 87.0
C -10.2 94.3 -27.5
C 40.0 96.1 -157.7
C -39.1 136.6 -264.4
C -169.7 175.1 -239.0
N -254.4 217.4 -351.0
O -370.1 248.5 -326.3
O -204.5 218.9 -462.6
C -223.2 174.8 -111.0
C -142.3 134.3 -5.9
H -24.5 -88.0 395.4
H 127.4 -68.3 449.0
H 108.0 -243.1 271.1
H 222.9 -112.4 242.9
H -65.1 -104.6 148.7
H 12.0 -171.7 -71.6
H 39.0 -296.9 48.9
H 270.8 -236.2 46.9
H 226.2 -247.9 -108.2
H 179.7 52.1 59.5
H 58.6 110.2 174.2
H 142.0 64.7 -175.1
H -1.7 138.9 -365.6
H -325.3 206.0 -95.7
H -182.0 134.2 94.8

C#CCc1cc(S)n[nH]1:

15
C#CCc1cc(S)n[nH]1
C 6.6 1.8 -337.8
C 61.3 -23.3 -233.6
C 123.8 -52.0 -104.5
C 35.7 -15.3 11.1
C 56.0 -24.8 147.1
C -63.3 25.0 203.7
S -98.2 38.7 374.7
N -150.7 62.5 111.0
N -87.4 36.5 -5.3
H -39.8 23.2 -431.0
H 217.9 2.8 -97.4
H 148.5 -158.1 -99.4
H 143.2 -61.8 198.0
H -221.0 88.2 355.7
H -132.8 56.5 -92.8